Conformers (computed, gas phase, atoms numbered as in the SMILES, hydrogens last, from a machine-learned potential, ±0.1 kcal/mol)

C=CC[C@@H](O)[C@@H](O)N(C)C

| conformer | shape | relative energy (kcal/mol) |
| --- | --- | --- |
| 1 | C1-C2-C3-C4 120°; C2-C3-C4-O5 170°; C3-C4-O5-H17 151°; C3-C4-C6-O7 72°; C4-C6-O7-H19 -58°; hydrogen bond O5-H···N8 2.08 Å | 0.00 |
| 2 | C1-C2-C3-C4 122°; C2-C3-C4-O5 60°; C3-C4-O5-H17 154°; C3-C4-C6-O7 68°; C4-C6-O7-H19 -79°; hydrogen bond O5-H···N8 2.12 Å | 1.52 |
| 3 | C1-C2-C3-C4 -122°; C2-C3-C4-O5 64°; C3-C4-O5-H17 152°; C3-C4-C6-O7 68°; C4-C6-O7-H19 -160°; hydrogen bond O5-H···N8 2.10 Å | 1.64 |
| 4 | C1-C2-C3-C4 -7°; C2-C3-C4-O5 68°; C3-C4-O5-H17 150°; C3-C4-C6-O7 68°; C4-C6-O7-H19 -160°; hydrogen bond O5-H···N8 2.08 Å | 1.98 |

C=CC[C@@H](O)[C@H](O)N(C)C

| conformer | shape | relative energy (kcal/mol) |
| --- | --- | --- |
| 1 | C1-C2-C3-C4 -107°; C2-C3-C4-O5 57°; C3-C4-O5-H17 -34°; C3-C4-C6-O7 -80°; C4-C6-O7-H19 -35°; hydrogen bond O7-H···O5 2.02 Å | 0.00 |
| 2 | C1-C2-C3-C4 114°; C2-C3-C4-O5 172°; C3-C4-O5-H17 166°; C3-C4-C6-O7 -57°; C4-C6-O7-H19 -44°; hydrogen bond O5-H···N8 2.23 Å; hydrogen bond O7-H···O5 2.29 Å | 0.35 |
| 3 | C1-C2-C3-C4 123°; C2-C3-C4-O5 62°; C3-C4-O5-H17 173°; C3-C4-C6-O7 -178°; C4-C6-O7-H19 156°; hydrogen bond O5-H···O7 2.20 Å | 0.86 |
| 4 | C1-C2-C3-C4 -7°; C2-C3-C4-O5 71°; C3-C4-O5-H17 165°; C3-C4-C6-O7 -57°; C4-C6-O7-H19 -44°; hydrogen bond O5-H···N8 2.21 Å | 1.47 |
| 5 | C1-C2-C3-C4 -131°; C2-C3-C4-O5 -61°; C3-C4-O5-H17 170°; C3-C4-C6-O7 -173°; C4-C6-O7-H19 -172°; hydrogen bond O5-H···O7 2.12 Å | 1.94 |

C=CC[C@@H](O)[C@@H](O)P(C)C

| conformer | shape | relative energy (kcal/mol) |
| --- | --- | --- |
| 1 | C1-C2-C3-C4 18°; C2-C3-C4-O5 59°; C3-C4-O5-H17 -40°; C3-C4-C6-O7 -66°; C4-C6-O7-H19 -47°; hydrogen bond O7-H···O5 2.18 Å | 0.00 |
| 2 | C1-C2-C3-C4 123°; C2-C3-C4-O5 64°; C3-C4-O5-H17 65°; C3-C4-C6-O7 -180°; C4-C6-O7-H19 35°; hydrogen bond O7-H···O5 2.16 Å | 0.29 |
| 3 | C1-C2-C3-C4 133°; C2-C3-C4-O5 168°; C3-C4-O5-H17 69°; C3-C4-C6-O7 175°; C4-C6-O7-H19 38°; hydrogen bond O7-H···O5 2.20 Å | 0.60 |
| 4 | C1-C2-C3-C4 121°; C2-C3-C4-O5 60°; C3-C4-O5-H17 173°; C3-C4-C6-O7 58°; C4-C6-O7-H19 -71° | 0.79 |
| 5 | C1-C2-C3-C4 -6°; C2-C3-C4-O5 67°; C3-C4-O5-H17 60°; C3-C4-C6-O7 -180°; C4-C6-O7-H19 36°; hydrogen bond O7-H···O5 2.14 Å | 1.26 |

C=CC[C@@H](O)[C@@H](O)[SiH3]

| conformer | shape | relative energy (kcal/mol) |
| --- | --- | --- |
| 1 | C1-C2-C3-C4 -107°; C2-C3-C4-O5 57°; C3-C4-O5-H15 -37°; C3-C4-C6-O7 -63°; C4-C6-O7-H17 -50° | 0.00 |
| 2 | C1-C2-C3-C4 123°; C2-C3-C4-O5 176°; C3-C4-O5-H15 175°; C3-C4-C6-O7 178°; C4-C6-O7-H17 179° | 1.79 |
| 3 | C1-C2-C3-C4 16°; C2-C3-C4-O5 65°; C3-C4-O5-H15 -53°; C3-C4-C6-O7 170°; C4-C6-O7-H17 54° | 2.11 |
| 4 | C1-C2-C3-C4 119°; C2-C3-C4-O5 61°; C3-C4-O5-H15 -163°; C3-C4-C6-O7 -63°; C4-C6-O7-H17 -44°; hydrogen bond O7-H···O5 2.26 Å | 2.12 |
| 5 | C1-C2-C3-C4 123°; C2-C3-C4-O5 65°; C3-C4-O5-H15 176°; C3-C4-C6-O7 179°; C4-C6-O7-H17 176° | 2.22 |

C=CC[C@@H](O)[C@H](O)[SiH3]

| conformer | shape | relative energy (kcal/mol) |
| --- | --- | --- |
| 1 | C1-C2-C3-C4 -104°; C2-C3-C4-O5 61°; C3-C4-O5-H15 -51°; C3-C4-C6-O7 -175°; C4-C6-O7-H17 45°; hydrogen bond O7-H···O5 2.16 Å | 0.00 |
| 2 | C1-C2-C3-C4 -105°; C2-C3-C4-O5 59°; C3-C4-O5-H15 -41°; C3-C4-C6-O7 -58°; C4-C6-O7-H17 -55° | 0.07 |
| 3 | C1-C2-C3-C4 101°; C2-C3-C4-O5 -63°; C3-C4-O5-H15 47°; C3-C4-C6-O7 -179°; C4-C6-O7-H17 41°; hydrogen bond O7-H···O5 2.20 Å | 0.33 |
| 4 | C1-C2-C3-C4 112°; C2-C3-C4-O5 56°; C3-C4-O5-H15 -77°; C3-C4-C6-O7 -178°; C4-C6-O7-H17 45°; hydrogen bond O7-H···O5 2.18 Å | 1.25 |
| 5 | C1-C2-C3-C4 -126°; C2-C3-C4-O5 -62°; C3-C4-O5-H15 -74°; C3-C4-C6-O7 -178°; C4-C6-O7-H17 46°; hydrogen bond O7-H···O5 2.19 Å | 1.44 |

C=CC[C@@H](O)[C@@H](O)c1ccc(Cl)cc1

| conformer | shape | relative energy (kcal/mol) |
| --- | --- | --- |
| 1 | C1-C2-C3-C4 126°; C2-C3-C4-O5 172°; C3-C4-O5-H21 176°; C3-C4-C6-O7 -176°; C4-C6-O7-H23 170° | 0.00 |
| 2 | C1-C2-C3-C4 106°; C2-C3-C4-O5 56°; C3-C4-O5-H21 -58°; C3-C4-C6-O7 -64°; C4-C6-O7-H23 -48°; hydrogen bond O7-H···O5 2.20 Å | 0.43 |
| 3 | C1-C2-C3-C4 -106°; C2-C3-C4-O5 63°; C3-C4-O5-H21 -47°; C3-C4-C6-O7 -177°; C4-C6-O7-H23 39°; hydrogen bond O7-H···O5 2.14 Å | 0.47 |
| 4 | C1-C2-C3-C4 -106°; C2-C3-C4-O5 62°; C3-C4-O5-H21 -44°; C3-C4-C6-O7 58°; C4-C6-O7-H23 173° | 0.65 |
| 5 | C1-C2-C3-C4 120°; C2-C3-C4-O5 64°; C3-C4-O5-H21 -173°; C3-C4-C6-O7 63°; C4-C6-O7-H23 177° | 1.06 |